**Molecules in contact, calculated (gas phase, best geometry found, against the relaxed molecules far apart, ±0.4 kJ/mol)**

| pair | interaction energy (kJ/mol) | closest contact |
| --- | --- | --- |
| COC[SiH2]OC with c1ccncc1 (pyridine) | -15.3 | O···H 2.50 Å |
| CNC(C)=O (N-methylacetamide) with Clc1ccccc1 (chlorobenzene) | -19.8 | H···C 2.72 Å |
| C1CO1 (ethylene oxide) with CS(C)=O (dimethyl sulfoxide) | -29.0 | O···H 2.43 Å |
| CC(=O)[O-] (acetate) with F (hydrogen fluoride) | -119.9 | O···H 1.38 Å |